## Deprotonation enthalpies (calculated, gas phase, 298.15 K, ±0.5 kcal/mol)

### C#Cc1ccc(-c2ccc(N)cc2)o1

| ion formed | atom | deprotonation enthalpy (kcal/mol) |
| --- | --- | --- |
| C#Cc1ccc(-c2ccc([NH-])cc2)o1 | N | 355.3 |
| [C-]#Cc1ccc(-c2ccc(N)cc2)o1 | C | 367.2 |

### CCc1cc[nH]c1

| ion formed | atom | deprotonation enthalpy (kcal/mol) |
| --- | --- | --- |
| CCc1cc[n-]c1 | N | 359.1 |

### C=CCCCC(Cl)C(N)=O

| ion formed | atom | deprotonation enthalpy (kcal/mol) |
| --- | --- | --- |
| C=CCCCC(Cl)C([NH-])=O | N | 354.1 |
| C=CCCC[C-](Cl)C(N)=O | C | 361.5 |

### CC(=O)c1cc(C(C)(C)C)n[nH]1

| ion formed | atom | deprotonation enthalpy (kcal/mol) |
| --- | --- | --- |
| [CH2-]C(=O)c1cc(C(C)(C)C)n[nH]1 | C | 355.2 |